Calculated isomers (isolated molecules, 298.15 K)

**C8H11FO (±0.8 kJ/mol)**

isomer	enthalpy above the lowest of these (kJ/mol)
C=C(C)[C@@H](C=O)/C=C/CF	0.0
C=C(C)[C@@H](C=O)/C=C\CF	4.8

**C10H14N2OS (±3 kJ/mol)**

isomer	enthalpy above the lowest of these (kJ/mol)
CSc1cccc(NCNC(C)=O)c1	0.0
CN(C)CC(=O)Nc1cccc(S)c1	36.6
CSCC(=O)Nc1cccc(CN)c1	5.3
CSCNc1cccc(NC(C)=O)c1	10.0

**C15H20O2 (±1.1 kJ/mol)**

isomer	enthalpy above the lowest of these (kJ/mol)
C=C[C@@H](O/C=C/C(C)(C)C)Oc1ccccc1	0.0
C=C[C@@H](O/C=C\C(C)(C)C)Oc1ccccc1	5.9

**C7H11NO4 (±0.9 kJ/mol)**

isomer	enthalpy above the lowest of these (kJ/mol)
COC/C(O)=C\C(=O)CC(N)=O	23.1
COC/C(O)=C/C(=O)CC(N)=O	0.0

**C16H21N3O5 (±1.4 kJ/mol)**

isomer	enthalpy above the lowest of these (kJ/mol)
O=C(c1cnoc1)[C@@H]1CC[C@@H](NC(=O)[C@H]2N[C@@H]3OCCC[C@H]32)OC1	57.7
O=C(c1cnoc1)[C@@H]1CC[C@@H](NC(=O)[C@@H]2N[C@@H]3OCCC[C@@H]32)OC1	0.0
O=C(c1cnoc1)[C@@H]1CC[C@@H](NC(=O)[C@H]2N[C@H]3OCCC[C@@H]23)OC1	9.5
O=C(c1cnoc1)[C@@H]1CC[C@@H](NC(=O)[C@@H]2N[C@@H]3OCCC[C@H]32)OC1	59.2

**C20H38N4 (±1.4 kJ/mol)**

isomer	enthalpy above the lowest of these (kJ/mol)
C1CC[C@@H]([C@H](NCN2CCC[C@@H]3CCCC[C@@H]32)NC2CCC2)NC1	32.3
C1CC[C@@H]([C@@H](NCN2CCC[C@@H]3CCCC[C@@H]32)NC2CCC2)NC1	46.0
C1CC[C@@H]([C@@H](NCN2CCC[C@@H]3CCCC[C@H]32)NC2CCC2)NC1	49.9
C1CC[C@@H]([C@@H](NCN2CCC[C@H]3CCCC[C@@H]32)NC2CCC2)NC1	0.0

**C10H6F3N3O2 (±1.2 kJ/mol)**

isomer	enthalpy above the lowest of these (kJ/mol)
C#Cc1nc(C(N)=O)cc(C(F)(F)F)c1/C=N\O	1.5
C#Cc1nc(C(N)=O)cc(C(F)(F)F)c1/C=N/O	0.0

**C4H3BrN2 (±1.4 kJ/mol)**

isomer	enthalpy above the lowest of these (kJ/mol)
Brc1ncccn1	5.1
N#C/C=C\C=N\Br	157.7
Brc1ccncn1	0.0